## Calculated conformers of CC(=O)[C@H]1C[C@@H](CN)OC1=O (isolated molecules, atoms numbered as in the SMILES, hydrogens last, ±0.4 kJ/mol)

conformer,shape,ΔE (kJ/mol)
1,C1-C2-C4-C5 169°; C5-C6-C7-N8 59°; C6-C7-N8-H21 -56°; hydrogen bond N8-H···O3 2.29 Å,0.0
2,C1-C2-C4-C5 169°; C5-C6-C7-N8 -178°; C6-C7-N8-H21 -64°,1.3
3,C1-C2-C4-C5 -156°; C5-C6-C7-N8 63°; C6-C7-N8-H21 93°,1.9
4,C1-C2-C4-C5 172°; C5-C6-C7-N8 58°; C6-C7-N8-H21 -170°,2.9
5,C1-C2-C4-C5 169°; C5-C6-C7-N8 60°; C6-C7-N8-H21 -63°,3.0